Calculated conformers (isolated molecules, atoms numbered as in the SMILES, hydrogens last, from a machine-learned potential, ±0.004 eV)

CN(c1cnsn1)[C@@H](N)C(F)F:

conformer: shape | ΔE (eV)
1: C1-N2-C3-C4 -17°; C1-N2-C8-N9 144°; N2-C8-N9-H18 54°; N2-C8-C10-F11 158°; hydrogen bond N9-H···N7 2.25 Å | 0.000
2: C1-N2-C3-C4 19°; C1-N2-C8-N9 -46°; N2-C8-N9-H18 163°; N2-C8-C10-F11 179° | 0.017
3: C1-N2-C3-C4 178°; C1-N2-C8-N9 147°; N2-C8-N9-H18 -175°; N2-C8-C10-F11 61° | 0.034
4: C1-N2-C3-C4 19°; C1-N2-C8-N9 -50°; N2-C8-N9-H18 -55°; N2-C8-C10-F11 170° | 0.050
5: C1-N2-C3-C4 -6°; C1-N2-C8-N9 152°; N2-C8-N9-H18 -62°; N2-C8-C10-F11 -64°; hydrogen bond N9-H···N7 2.17 Å | 0.065

CC[P@@H]CC(C)(C)C:

1: C1-C2-P3-C4 -169°; C2-P3-C4-C5 -179°; P3-C4-C5-C6 -177° | 0.000
2: C1-C2-P3-C4 -51°; C2-P3-C4-C5 -175°; P3-C4-C5-C6 -57° | 0.003
3: C1-C2-P3-C4 82°; C2-P3-C4-C5 -179°; P3-C4-C5-C6 -176° | 0.005
4: C1-C2-P3-C4 -164°; C2-P3-C4-C5 -98°; P3-C4-C5-C6 -65° | 0.010
5: C1-C2-P3-C4 -56°; C2-P3-C4-C5 -99°; P3-C4-C5-C6 56° | 0.022

C=Cc1ccc(SC)[nH]1:

1: C1-C2-C3-C4 -178°; C5-C6-S7-C8 91° | 0.000
2: C1-C2-C3-C4 2°; C5-C6-S7-C8 -91° | 0.043
3: C1-C2-C3-C4 -180°; C5-C6-S7-C8 1° | 0.071

C#CCCC(O)(O)[N+](=O)[O-]:

1: C2-C3-C4-C5 63°; C3-C4-C5-O6 -74°; C4-C5-O6-H16 44°; C4-C5-O7-H17 170°; C4-C5-N8-O9 -153° | 0.000
2: C2-C3-C4-C5 -180°; C3-C4-C5-O6 -57°; C4-C5-O6-H16 -139°; C4-C5-O7-H17 -158°; C4-C5-N8-O9 143°; hydrogen bond O6-H···O9 1.90 Å | 0.049
3: C2-C3-C4-C5 -177°; C3-C4-C5-O6 59°; C4-C5-O6-H16 -161°; C4-C5-O7-H17 52°; C4-C5-N8-O9 133° | 0.049
4: C2-C3-C4-C5 -54°; C3-C4-C5-O6 179°; C4-C5-O6-H16 159°; C4-C5-O7-H17 -34°; C4-C5-N8-O9 -138° | 0.051
5: C2-C3-C4-C5 -177°; C3-C4-C5-O6 56°; C4-C5-O6-H16 -163°; C4-C5-O7-H17 -65°; C4-C5-N8-O9 147° | 0.095